## Electron affinities of radicals (calculated, gas phase, 298.15 K, ±0.5 kcal/mol)

| radical | anion | electron affinity (kcal/mol) |
| --- | --- | --- |
| COC(=O)[C]1CC1C=CCN | COC(=O)[C-]1CC1C=CCN | 42.5 |
| COC(=O)C1CC1C=CC[NH] | COC(=O)C1CC1C=CC[NH-] | 25.2 |
| CC[N]C(=O)OCc1ccccc1 | CC[N-]C(=O)OCc1ccccc1 | 64.9 |
| COC(=O)C1=N[N]C(N(C)C)=C1 | COC(=O)c1cc(N(C)C)[n-]n1 | 59.3 |
| [CH2]S(=O)(=O)C(O)C=CC(=O)C1CO1 | [CH2-]S(=O)(=O)C(O)C=CC(=O)C1CO1 | 66.1 |
| CS(=O)(=O)[C](O)C=CC(=O)C1CO1 | CS(=O)(=O)[C-](O)C=CC(=O)C1CO1 | 54.6 |
| COC(=O)c1nccc(C([NH])=O)n1 | COC(=O)c1nccc(C([NH-])=O)n1 | 78.7 |
| CSC[N]S(=O)(=O)c1ccccc1 | CSC[N-]S(=O)(=O)c1ccccc1 | 78.9 |
| [NH]C(=O)C=CC(=O)OCC(=O)O | [NH-]C(=O)C=CC(=O)OCC(=O)O | 91.5 |
| NC(=O)C=CC(=O)O[CH]C(=O)O | NC(=O)C=CC(=O)O[CH-]C(=O)O | 55.2 |
| NC(=O)C=CC(=O)OCC([O])=O | NC(=O)C=CC(=O)OCC(=O)[O-] | 100.9 |
| [CH2]C(=O)Nc1csc(C)n1 | [CH2-]C(=O)Nc1csc(C)n1 | 43.1 |
| CC(=O)[N]c1csc(C)n1 | CC(=O)[N-]c1csc(C)n1 | 61.8 |